Calculated conformers (isolated molecules, atoms numbered as in the SMILES, hydrogens last, ±0.1 kcal/mol)

C[C@@H](O)/C=C/C(=O)C#N:

{"conformer": "1", "shape": "C1-C2-O3-H14 -57°; C1-C2-C4-C5 -120°; C4-C5-C6-O7 -179°", "relative_energy_kcal_per_mol": 0.00}
{"conformer": "2", "shape": "C1-C2-O3-H14 46°; C1-C2-C4-C5 -126°; C4-C5-C6-O7 -179°", "relative_energy_kcal_per_mol": 0.33}
{"conformer": "3", "shape": "C1-C2-O3-H14 -178°; C1-C2-C4-C5 118°; C4-C5-C6-O7 180°", "relative_energy_kcal_per_mol": 0.68}
{"conformer": "4", "shape": "C1-C2-O3-H14 62°; C1-C2-C4-C5 5°; C4-C5-C6-O7 179°", "relative_energy_kcal_per_mol": 1.62}
{"conformer": "5", "shape": "C1-C2-O3-H14 -57°; C1-C2-C4-C5 -120°; C4-C5-C6-O7 1°", "relative_energy_kcal_per_mol": 1.78}

C[C@@H](O)/C=C/C(=O)C(=O)O:

{"conformer": "1", "shape": "C1-C2-O3-H15 -57°; C1-C2-C4-C5 -120°; C4-C5-C6-O7 1°; C5-C6-C8-O9 1°; C6-C8-O10-H18 0°; hydrogen bond O10-H···O7 1.99 Å", "relative_energy_kcal_per_mol": 0.00}
{"conformer": "2", "shape": "C1-C2-O3-H15 52°; C1-C2-C4-C5 -125°; C4-C5-C6-O7 0°; C5-C6-C8-O9 1°; C6-C8-O10-H18 0°; hydrogen bond O10-H···O7 2.00 Å", "relative_energy_kcal_per_mol": 0.02}
{"conformer": "3", "shape": "C1-C2-O3-H15 -179°; C1-C2-C4-C5 118°; C4-C5-C6-O7 0°; C5-C6-C8-O9 0°; C6-C8-O10-H18 0°; hydrogen bond O10-H···O7 2.00 Å", "relative_energy_kcal_per_mol": 0.06}
{"conformer": "4", "shape": "C1-C2-O3-H15 -180°; C1-C2-C4-C5 120°; C4-C5-C6-O7 -178°; C5-C6-C8-O9 1°; C6-C8-O10-H18 0°; hydrogen bond O10-H···O7 1.94 Å", "relative_energy_kcal_per_mol": 0.70}
{"conformer": "5", "shape": "C1-C2-O3-H15 -52°; C1-C2-C4-C5 106°; C4-C5-C6-O7 1°; C5-C6-C8-O9 -1°; C6-C8-O10-H18 0°; hydrogen bond O10-H···O7 2.00 Å", "relative_energy_kcal_per_mol": 1.06}

C[C@@H](O)/C=C\C(=O)C(=O)O:

{"conformer": "1", "shape": "C1-C2-O3-H15 -165°; C1-C2-C4-C5 167°; C4-C5-C6-O7 15°; C5-C6-C8-O9 -1°; C6-C8-O10-H18 1°; hydrogen bond O3-H···O7 2.08 Å; hydrogen bond O10-H···O7 2.00 Å", "relative_energy_kcal_per_mol": 0.00}
{"conformer": "2", "shape": "C1-C2-O3-H15 -59°; C1-C2-C4-C5 84°; C4-C5-C6-O7 -8°; C5-C6-C8-O9 1°; C6-C8-O10-H18 0°; hydrogen bond O10-H···O7 1.99 Å", "relative_energy_kcal_per_mol": 0.40}
{"conformer": "3", "shape": "C1-C2-O3-H15 61°; C1-C2-C4-C5 -88°; C4-C5-C6-O7 6°; C5-C6-C8-O9 0°; C6-C8-O10-H18 0°; hydrogen bond O3-H···O7 1.86 Å; hydrogen bond O10-H···O7 1.99 Å", "relative_energy_kcal_per_mol": 0.96}
{"conformer": "4", "shape": "C1-C2-O3-H15 -166°; C1-C2-C4-C5 168°; C4-C5-C6-O7 17°; C5-C6-C8-O9 -3°; C6-C8-O10-H18 -180°; hydrogen bond O3-H···O7 2.04 Å", "relative_energy_kcal_per_mol": 2.41}

C[C@@H](O)/C=C/C(=O)C=O:

{"conformer": "1", "shape": "C1-C2-O3-H14 -175°; C1-C2-C4-C5 -113°; C4-C5-C6-O7 1°; C5-C6-C8-O9 -3°", "relative_energy_kcal_per_mol": 0.00}
{"conformer": "2", "shape": "C1-C2-O3-H14 180°; C1-C2-C4-C5 119°; C4-C5-C6-O7 0°; C5-C6-C8-O9 0°", "relative_energy_kcal_per_mol": 0.37}
{"conformer": "3", "shape": "C1-C2-O3-H14 -56°; C1-C2-C4-C5 -122°; C4-C5-C6-O7 -2°; C5-C6-C8-O9 0°", "relative_energy_kcal_per_mol": 0.38}
{"conformer": "4", "shape": "C1-C2-O3-H14 -55°; C1-C2-C4-C5 -122°; C4-C5-C6-O7 175°; C5-C6-C8-O9 -6°", "relative_energy_kcal_per_mol": 1.03}
{"conformer": "5", "shape": "C1-C2-O3-H14 51°; C1-C2-C4-C5 -128°; C4-C5-C6-O7 178°; C5-C6-C8-O9 -5°", "relative_energy_kcal_per_mol": 1.08}